Electron affinities of radicals (computed, gas phase, 298.15 K, machine-learned potential, ±0.5 kcal/mol)

radical	anion	electron affinity (kcal/mol)
CC#C[CH]C(=O)C(O)F	CC#C[CH-]C(=O)C(O)F	58.5
CC#CCC(=O)[C](O)F	CC#CCC(=O)[C-](O)F	35.7
CC#CCC(=O)C([O])F	CC#CCC(=O)C([O-])F	75.2
[NH]CC1CCCSC1	[NH-]CC1CCCSC1	22.4
COC(=O)[CH]OCF	COC(=O)[CH-]OCF	39.1
[NH]C(=O)C#CCC(N)=O	[NH-]C(=O)C#CCC(N)=O	83.0
NC(=O)C#C[CH]C(N)=O	NC(=O)C#C[CH-]C(N)=O	58.9
[NH]C(=O)CC#CC(N)=O	[NH-]C(=O)CC#CC(N)=O	82.1
[CH2]C(=O)OCC=[N+]=[N-]	[CH2-]C(=O)OCC=[N+]=[N-]	45.4
N#C[C]1CCC(S)CC1	N#C[C-]1CCC(S)CC1	34.9
N#CC1CCC([S])CC1	N#CC1CCC([S-])CC1	57.5